# Geometry (computed, gas phase, Å, at the energy minimum)

## O=C(/C=C\CCc1ccccc1)CCl, C12H13ClO

Rotational constants (GHz): 0.773, 0.500, 0.384

27
O=C(/C=C\CCc1ccccc1)CCl C12H13ClO
O 1.8834 1.8487 -0.1524
C 1.1715 1.5790 0.7926
C -0.2393 2.0133 0.9265
C -1.1048 2.0706 -0.0941
C -0.8422 1.6892 -1.5154
C -1.3877 0.2769 -1.8050
C -0.6942 -0.7804 -0.9880
C -1.3441 -1.4173 0.0679
C -0.6889 -2.3712 0.8416
C 0.6338 -2.7000 0.5685
C 1.2959 -2.0665 -0.4798
C 0.6364 -1.1149 -1.2481
C 1.7114 0.6862 1.8959
Cl 1.5745 1.4692 3.4928
H -0.5876 2.2020 1.9330
H -2.1322 2.3264 0.1459
H 0.2215 1.7244 -1.7305
H -1.3401 2.3994 -2.1775
H -1.2540 0.0679 -2.8675
H -2.4599 0.2472 -1.6024
H -2.3735 -1.1639 0.2865
H -1.2117 -2.8561 1.6541
H 1.1444 -3.4421 1.1657
H 2.3254 -2.3135 -0.6985
H 1.1634 -0.6186 -2.0530
H 2.7594 0.4835 1.7074
H 1.1392 -0.2394 1.9339

## O=C(/C=C/CCc1ccccc1)CS, C12H14OS

Rotational constants (GHz): 0.802, 0.422, 0.349

28
O=C(/C=C/CCc1ccccc1)CS C12H14OS
O -2.8581 -2.8913 0.1765
C -2.5422 -1.7511 -0.0991
C -1.3375 -1.4866 -0.9149
C -1.0082 -0.2989 -1.4338
C 0.2136 -0.0495 -2.2569
C 1.0642 1.0921 -1.6784
C 1.4796 0.8287 -0.2557
C 0.9689 1.5894 0.7940
C 1.3149 1.3100 2.1140
C 2.1795 0.2610 2.3990
C 2.7010 -0.5016 1.3578
C 2.3537 -0.2180 0.0433
C -3.3553 -0.5799 0.4099
S -2.5675 0.1656 1.8690
H -0.7200 -2.3586 -1.0941
H -1.6396 0.5646 -1.2443
H 0.8044 -0.9643 -2.3148
H -0.0789 0.2144 -3.2763
H 0.4952 2.0225 -1.7217
H 1.9448 1.2268 -2.3088
H 0.2956 2.4098 0.5781
H 0.9070 1.9106 2.9151
H 2.4475 0.0392 3.4220
H 3.3779 -1.3169 1.5710
H 2.7656 -0.8158 -0.7604
H -4.3119 -0.9618 0.7556
H -3.5235 0.1732 -0.3564
H -1.3708 0.3862 1.3102

## O=C(/C=C/CCl)CC1CC1, C8H11ClO

Rotational constants (GHz): 3.024, 0.384, 0.353

21
O=C(/C=C/CCl)CC1CC1 C8H11ClO
O -1.0534 1.3605 0.0107
C -0.4070 0.3772 0.3072
C 0.3821 0.2988 1.5684
C 0.4072 1.3278 2.4145
C 1.1520 1.4123 3.7008
Cl 2.1100 -0.0358 4.0885
C -0.3615 -0.8562 -0.5667
C -1.0275 -0.6800 -1.8977
C -0.2215 -0.1589 -3.0492
C -0.6552 -1.6008 -3.0234
H 0.9369 -0.6068 1.7742
H -0.1679 2.2119 2.1567
H 1.8449 2.2511 3.6806
H 0.4631 1.5651 4.5288
H 0.6864 -1.1452 -0.6947
H -0.8204 -1.6693 0.0072
H -2.0560 -0.3534 -1.8537
H 0.8226 0.0534 -2.8689
H -0.7050 0.5055 -3.7478
H -1.4300 -1.9092 -3.7077
H 0.1004 -2.3478 -2.8278

## O=C(/C=C/CF)CC(F)(F)F, C6H6F4O

Rotational constants (GHz): 1.899, 0.545, 0.467

17
O=C(/C=C/CF)CC(F)(F)F C6H6F4O
O -1.8852 -0.7899 -0.7222
C -0.7470 -0.3731 -0.7428
C -0.2100 0.5495 0.2857
C -0.9735 0.9141 1.3170
C -0.5403 1.8328 2.4001
F 0.7489 2.2802 2.1972
C 0.1875 -0.7781 -1.8735
C 1.2560 -1.7464 -1.4326
F 1.9955 -2.1416 -2.4732
F 0.7324 -2.8391 -0.8732
F 2.0914 -1.2033 -0.5374
H 0.8028 0.9121 0.1873
H -1.9820 0.5215 1.3878
H -1.1964 2.7037 2.4461
H -0.5740 1.3258 3.3659
H -0.3999 -1.2631 -2.6476
H 0.6937 0.0948 -2.2846

## O=C(/C=C/CF)C[N+](=O)[O-], C5H6FNO3

Rotational constants (GHz): 1.835, 0.796, 0.614

16
O=C(/C=C/CF)C[N+](=O)[O-] C5H6FNO3
O -0.8338 0.8810 -1.9461
C -0.5214 0.0143 -1.1607
C -0.1054 0.2783 0.2326
C 0.0777 1.5381 0.6327
C 0.4952 1.9302 2.0024
F 0.6274 0.8305 2.8221
C -0.6137 -1.4347 -1.6328
N 0.3108 -2.3202 -0.8786
O -0.1696 -3.0636 -0.0367
O 1.4995 -2.2085 -1.1346
H 0.0535 -0.5487 0.9104
H -0.0805 2.3435 -0.0760
H 1.4551 2.4489 1.9725
H -0.2433 2.5991 2.4472
H -0.3307 -1.4777 -2.6786
H -1.6207 -1.8103 -1.4758

## O=C(/C=C\CF)C[N+](=O)[O-], C5H6FNO3

Rotational constants (GHz): 3.218, 0.589, 0.542

16
O=C(/C=C\CF)C[N+](=O)[O-] C5H6FNO3
O -0.1613 -0.0862 -1.6849
C -0.3161 -0.4340 -0.5315
C 0.1386 0.3624 0.6145
C 0.7905 1.5218 0.4416
C 1.1432 2.1599 -0.8598
F 1.8307 3.3345 -0.5971
C -1.0473 -1.7560 -0.3050
N -0.9568 -2.2200 1.1011
O -1.8856 -1.9459 1.8463
O 0.0678 -2.8003 1.4250
H -0.0556 0.0059 1.6155
H 1.1096 2.0779 1.3144
H 0.2562 2.4033 -1.4426
H 1.7788 1.5165 -1.4661
H -0.5933 -2.5149 -0.9329
H -2.0993 -1.6248 -0.5386